## Computed electron affinities of radicals (isolated molecules, 298.15 K, ±2 kJ/mol)

radical: anion | electron affinity (kJ/mol)
O=C[CH]N=Cc1ccc(Cl)cc1: O=C[CH-]N=Cc1ccc(Cl)cc1 | 228.1
C[Si](C)(C)C1=NN=N[N]1: C[Si](C)(C)c1nnn[n-]1 | 394.2
[CH2]C(=O)NCC(=S)OCCC#N: [CH2-]C(=O)NCC(=S)OCCC#N | 204.4
CC(=O)[N]CC(=S)OCCC#N: CC(=O)[N-]CC(=S)OCCC#N | 327.6
[NH]S(=O)(=O)c1ccc2cccnc2c1: [NH-]S(=O)(=O)c1ccc2cccnc2c1 | 340.7
[CH2]S(=O)(=O)c1ncccc1C1CC1: [CH2-]S(=O)(=O)c1ncccc1C1CC1 | 222.9
[NH]C(=N)CCF: N=C([NH-])CCF | 228.4
CS[CH]C(=O)N(C)COC(C)=O: CS[CH-]C(=O)N(C)COC(C)=O | 185.5
[CH2]C(=O)OCN(C)C(=O)CSC: [CH2-]C(=O)OCN(C)C(=O)CSC | 219.9
[O]c1ncc(C2CC2)cn1: [O-]c1ncc(C2CC2)cn1 | 289.7
[NH]C(=O)CC(=O)NCC=O: [NH-]C(=O)CC(=O)NCC=O | 355.0
NC(=O)[CH]C(=O)NCC=O: NC(=O)[CH-]C(=O)NCC=O | 268.8
NC(=O)CC(=O)[N]CC=O: NC(=O)CC(=O)[N-]CC=O | 355.0
NC(=O)CC(=O)N[CH]C=O: NC(=O)CC(=O)N[CH-]C=O | 219.4